Geometry of CC(=O)NN[C@@H]1[C@@H]2NCCC[C@H]2C[C@@H]1C(C)(C)C, C14H27N3O (calculated, isolated molecules, Å, at the energy minimum):

45
CC(=O)NN[C@@H]1[C@@H]2NCCC[C@H]2C[C@@H]1C(C)(C)C
C 2.265 -4.140 -0.268
C 1.621 -2.862 -0.739
O 1.061 -2.764 -1.819
N 1.704 -1.820 0.129
N 1.245 -0.542 -0.204
C -0.229 -0.465 -0.229
C -0.625 0.417 -1.408
N 0.072 0.175 -2.654
C -0.431 1.090 -3.679
C -0.201 2.541 -3.265
C -0.815 2.850 -1.896
C -0.308 1.820 -0.905
C -0.836 1.812 0.531
C -0.901 0.309 0.934
C -0.522 -0.016 2.391
C -1.495 0.733 3.305
C -0.698 -1.515 2.639
C 0.900 0.398 2.771
H 1.541 -4.945 -0.357
H 3.103 -4.368 -0.924
H 2.620 -4.084 0.759
H 2.267 -1.891 0.957
H 1.552 -0.359 -1.157
H -0.641 -1.472 -0.320
H -1.720 0.336 -1.528
H -0.024 -0.793 -2.939
H -1.508 0.940 -3.854
H 0.088 0.882 -4.614
H 0.875 2.723 -3.222
H -0.615 3.200 -4.030
H -1.908 2.789 -1.954
H -0.564 3.866 -1.587
H 0.784 1.892 -0.873
H -1.829 2.263 0.590
H -0.186 2.387 1.190
H -1.954 0.012 0.854
H -2.527 0.445 3.096
H -1.285 0.503 4.351
H -1.411 1.813 3.176
H -1.711 -1.832 2.385
H -0.003 -2.106 2.043
H -0.527 -1.748 3.691
H 1.050 1.472 2.655
H 1.081 0.152 3.819
H 1.648 -0.099 2.160

Rotational constants (GHz): 0.459, 0.380, 0.230